## Computed bond dissociation enthalpies (isolated molecules, 298.15 K, ±0.02 eV)

### O=C(O)c1cc(S)n[nH]1

bond	radicals formed	bond dissociation enthalpy (eV)
C-O	O=[C]c1cc(S)n[nH]1 + hydroxyl radical ([OH])	4.804
C-C	O=[C]O + Sc1c[c][nH]n1	4.925
C-S	O=C(O)c1c[c]n[nH]1 + sulfanyl radical ([SH])	4.008
O-H	[O]C(=O)c1cc(S)n[nH]1 + hydrogen atom ([H])	4.871
C-H	O=C(O)c1[c]c(S)n[nH]1 + hydrogen atom ([H])	5.296
S-H	O=C(O)c1cc([S])n[nH]1 + hydrogen atom ([H])	3.532
N-H	O=C(O)C1=CC(S)=N[N]1 + hydrogen atom ([H])	4.414

### O=C(O)c1cc[nH]n1

bond	radicals formed	bond dissociation enthalpy (eV)
C-O	O=[C]c1cc[nH]n1 + hydroxyl radical ([OH])	4.752
C-C	O=[C]O + [c]1cc[nH]n1	4.800
O-H	[O]C(=O)c1cc[nH]n1 + hydrogen atom ([H])	4.797
C-H	O=C(O)c1[c]c[nH]n1 + hydrogen atom ([H])	5.323
C-H	O=C(O)c1c[c][nH]n1 + hydrogen atom ([H])	5.220
N-H	O=C(O)C1=N[N]C=C1 + hydrogen atom ([H])	4.828